Bonds broken and formed, computed (gas phase, 298.15 K, bond dissociation enthalpies in kJ/mol, from a machine-learned potential, ±3 kJ/mol)

O=Cc1ccc2ccc([N+](=O)[O-])cc2n1 + CCl → C + O=Cc1ccc2cc(Cl)c([N+](=O)[O-])cc2n1: ΔH 10 kJ/mol
  broken: H-C in O=Cc1ccc2ccc([N+](=O)[O-])cc2n1 485, C-Cl in CCl 350
  formed: H-C in C 438, C-Cl in O=Cc1ccc2cc(Cl)c([N+](=O)[O-])cc2n1 387